Enthalpies of isomers (calculated, gas phase, 298.15 K)

**C13H13NO (±0.7 kcal/mol)**

isomer: enthalpy above the lowest of these (kcal/mol)
COc1ccc(Cc2ccccc2)cn1: 3.0
OCc1ccc(Cc2ccccc2)nc1: 2.8
COc1cc(Cc2ccccc2)ccn1: 2.1
OCc1cc(Cc2ccccc2)ccn1: 0.0

**C6H8O4 (±0.5 kcal/mol)**

C#CC[C@H](O)CC(=O)OO: 83.3
O=CC/C=C/CC(=O)OO: 64.3
C=CCC(=O)OOC(C)=O: 51.5
CC(=O)CC(=O)OCC=O: 0.0

**C15H24N2O3 (±0.3 kcal/mol)**

O=C[C@H]1CC[C@H]2C[C@H](/N=N/[C@H]3CCCCCO3)CO[C@@H]21: 7.3
O=C[C@H]1CC[C@H]2C[C@@H](/N=N/[C@H]3CCCCCO3)CO[C@@H]21: 0.0

**C19H22 (±0.3 kcal/mol)**

C(=C/C1CCCCCC1)/c1cccc2ccccc12: 0.5
C(=C\C1CCCCCC1)/c1cccc2ccccc12: 0.0